# Conformers, computed (gas phase, atoms numbered as in the SMILES, hydrogens last, ±0.004 eV)

## CSc1ccc2c(c1)C[C@H](S(C)(=O)=O)CC2

conformer	shape	energy above the lowest (eV)
1	C1-S2-C3-C4 -177°; C9-C10-S11-C12 65°	0.000
2	C1-S2-C3-C4 179°; C9-C10-S11-C12 171°	0.001
3	C1-S2-C3-C4 -56°; C9-C10-S11-C12 62°	0.035
4	C1-S2-C3-C4 -63°; C9-C10-S11-C12 172°	0.050

## CO/C(CNC(C)=O)=N\CC(C)(C)C

conformer	shape	energy above the lowest (eV)
1	C1-O2-C3-C4 2°; O2-C3-C4-N5 180°; C3-C4-N5-C6 177°; C4-N5-C6-C7 -179°; C3-N9-C10-C11 179°	0.000
2	C1-O2-C3-C4 -5°; O2-C3-C4-N5 180°; C3-C4-N5-C6 -176°; C4-N5-C6-C7 178°; C3-N9-C10-C11 -173°	0.001
3	C1-O2-C3-C4 10°; O2-C3-C4-N5 -180°; C3-C4-N5-C6 177°; C4-N5-C6-C7 -180°; C3-N9-C10-C11 -107°	0.021
4	C1-O2-C3-C4 2°; O2-C3-C4-N5 180°; C3-C4-N5-C6 -176°; C4-N5-C6-C7 179°; C3-N9-C10-C11 -119°	0.024

## C/N=C(/CCOC)OC(F)(F)F

conformer	shape	energy above the lowest (eV)
1	N2-C3-C4-C5 -2°; C3-C4-C5-O6 180°; C4-C5-O6-C7 -179°; N2-C3-O8-C9 150°; C3-O8-C9-F10 -50°	0.000
2	N2-C3-C4-C5 -99°; C3-C4-C5-O6 -178°; C4-C5-O6-C7 -178°; N2-C3-O8-C9 -144°; C3-O8-C9-F10 -77°	0.042
3	N2-C3-C4-C5 -106°; C3-C4-C5-O6 51°; C4-C5-O6-C7 66°; N2-C3-O8-C9 -136°; C3-O8-C9-F10 -79°	0.043
4	N2-C3-C4-C5 -115°; C3-C4-C5-O6 60°; C4-C5-O6-C7 -178°; N2-C3-O8-C9 -126°; C3-O8-C9-F10 -79°	0.044

## C/N=C(\CCOC)OC(F)(F)F

conformer	shape	energy above the lowest (eV)
1	N2-C3-C4-C5 99°; C3-C4-C5-O6 -64°; C4-C5-O6-C7 176°; N2-C3-O8-C9 -4°; C3-O8-C9-F10 -60°	0.000
2	N2-C3-C4-C5 -104°; C3-C4-C5-O6 64°; C4-C5-O6-C7 -175°; N2-C3-O8-C9 4°; C3-O8-C9-F10 178°	0.002
3	N2-C3-C4-C5 -95°; C3-C4-C5-O6 180°; C4-C5-O6-C7 178°; N2-C3-O8-C9 4°; C3-O8-C9-F10 178°	0.035
4	N2-C3-C4-C5 -103°; C3-C4-C5-O6 64°; C4-C5-O6-C7 -105°; N2-C3-O8-C9 4°; C3-O8-C9-F10 178°	0.063
5	N2-C3-C4-C5 -98°; C3-C4-C5-O6 65°; C4-C5-O6-C7 81°; N2-C3-O8-C9 3°; C3-O8-C9-F10 -63°	0.070